# Calculated proton affinities (gas phase, 298.15 K, ±2 kJ/mol)

## C#CCCC#CC(C)=O

| ion formed | atom | proton affinity (kJ/mol) |
| --- | --- | --- |
| C#CCCC#CC(C)=[OH+] | O | 849.5 |

## C#CCCC#CN(C)C

| ion formed | atom | proton affinity (kJ/mol) |
| --- | --- | --- |
| C#CCCC#C[NH+](C)C | N | 894.0 |

## C#CCCC#COc1ccccc1

| ion formed | atom | proton affinity (kJ/mol) |
| --- | --- | --- |
| C#CCCC#C[OH+]c1ccccc1 | O | 715.8 |

## C#CCCC(=O)O

| ion formed | atom | proton affinity (kJ/mol) |
| --- | --- | --- |
| C#CCCC(O)=[OH+] | O | 824.4 |

## C#CCNC(C)=O

| ion formed | atom | proton affinity (kJ/mol) |
| --- | --- | --- |
| C#CCNC(C)=[OH+] | O | 883.2 |

## C#CCOc1ccccc1

| ion formed | atom | proton affinity (kJ/mol) |
| --- | --- | --- |
| C#CC[OH+]c1ccccc1 | O | 787.0 |

## C#CCP(C)C

| ion formed | atom | proton affinity (kJ/mol) |
| --- | --- | --- |
| C#CC[PH+](C)C | P | 939.1 |